**Isomers of C10H14FN3O2S2 (computed, isolated molecules, 298.15 K, machine-learned potential, ±0.3 kcal/mol)**

isomer	ΔH relative to the lowest isomer listed (kcal/mol)
Fc1nc(OCC[C@H]2CS[C@H]3NCSC[C@@H]23)no1	1.8
Fc1nc(OCC[C@H]2CS[C@@H]3NCSC[C@@H]23)no1	0.7
Fc1nc(OCC[C@H]2CS[C@@H]3NCSC[C@H]23)no1	0.5
Fc1nc(OCC[C@H]2CS[C@H]3NCSC[C@H]23)no1	0.0